# Conformers of CCO[C@@H]1C[C@@H](Oc2ccncc2)[C@]([C@@H](N)C(F)F)(C(C)(C)C)C1 (computed, isolated molecules, atoms numbered as in the SMILES, hydrogens last, from a machine-learned potential, ±0.4 kJ/mol)

conformer  shape                                                                                          ΔE (kJ/mol)
1          C1-C2-O3-C4 177°; C2-O3-C4-C5 -173°; C5-C6-O7-C8 -82°; C6-O7-C8-C9 -173°; C6-C14-C15-N16 164°  0.00
2          C1-C2-O3-C4 -179°; C2-O3-C4-C5 -77°; C5-C6-O7-C8 -78°; C6-O7-C8-C9 4°; C6-C14-C15-N16 52°      5.33
3          C1-C2-O3-C4 180°; C2-O3-C4-C5 -79°; C5-C6-O7-C8 -77°; C6-O7-C8-C9 -2°; C6-C14-C15-N16 175°     5.69
4          C1-C2-O3-C4 75°; C2-O3-C4-C5 -172°; C5-C6-O7-C8 -79°; C6-O7-C8-C9 -177°; C6-C14-C15-N16 71°    5.90
5          C1-C2-O3-C4 107°; C2-O3-C4-C5 66°; C5-C6-O7-C8 -78°; C6-O7-C8-C9 -177°; C6-C14-C15-N16 149°    11.66